Calculated reaction enthalpies from bond strengths (gas phase, 298.15 K, bond dissociation enthalpies in kJ/mol, from a machine-learned potential, ±2 kJ/mol)

COCC(O)CC#N + Cl -> COCC(O)(Cl)CC#N + [H][H]
Broken: C-H in COCC(O)CC#N 400.4, Cl-H in Cl 431.1
Formed: C-Cl in COCC(O)(Cl)CC#N 343.6, H-H in [H][H] 435.4
ΔH = 831.5 - 779.0 = 52.5 kJ/mol